Computed conformers (gas phase, atoms numbered as in the SMILES, hydrogens last, from a machine-learned potential, ±0.004 eV)

CC(C)(C)C/C(O)=C/[N+](=O)[O-]:

conformer	shape	ΔE (eV)
1	C1-C2-C5-C6 -61°; C2-C5-C6-O7 79°; C5-C6-O7-H23 -180°; C6-C8-N9-O10 -180°; hydrogen bond O7-H···O11 1.68 Å	0.000
2	C1-C2-C5-C6 63°; C2-C5-C6-O7 180°; C5-C6-O7-H23 -180°; C6-C8-N9-O10 0°; hydrogen bond O7-H···O10 1.67 Å	0.145

CC(C)(C)C/C(O)=C\[N+](=O)[O-]:

conformer	shape	ΔE (eV)
1	C1-C2-C5-C6 59°; C2-C5-C6-O7 -85°; C5-C6-O7-H23 179°; C6-C8-N9-O10 -176°	0.000
2	C1-C2-C5-C6 63°; C2-C5-C6-O7 81°; C5-C6-O7-H23 -3°; C6-C8-N9-O10 -180°	0.004

N#C[C@@H]1CCC[C@@H](c2ccccc2)O1:

conformer	shape	ΔE (eV)
1	C6-C7-C8-C9 82°; C2 on C3 axial; C8 on C7 equatorial	0.000
2	C6-C7-C8-C9 8°; C2 on C3 axial; C8 on C7 equatorial	0.047
3	C6-C7-C8-C9 -21°; C2 on C3 equatorial; C8 on C7 axial	0.101
4	C6-C7-C8-C9 90°	0.241
5	C6-C7-C8-C9 -81°	0.250